Calculated positions (Å), relaxed molecules. Atoms in no particular order

Positions:
C1 -2.138 1.830 0.984
C2 1.397 -2.756 0.902
H3 1.600 -3.388 1.754
H4 2.113 1.311 -0.815
H5 1.890 -0.936 1.911
C6 0.974 -3.319 -0.293
H7 -1.635 2.877 -1.186
C8 0.708 -2.528 -1.404
C9 1.448 0.937 -0.039
H10 -0.531 0.699 1.628
O11 -2.544 3.203 -1.005
H12 -2.679 1.527 1.870
C13 1.554 -1.377 0.982
H14 1.846 1.218 0.937
H15 0.664 -0.532 -2.171
O16 -4.086 3.030 0.573
H17 0.381 -2.986 -2.324
Cl18 0.774 -5.034 -0.403
C19 0.871 -1.153 -1.309
C20 0.102 1.596 -0.232
C21 -0.888 1.354 0.843
C22 -2.993 2.742 0.152
C23 1.298 -0.564 -0.119
O24 -0.124 2.253 -1.237

Bonds of each atom but hydrogen, with their lengths:
C1: H12 1.081, C21 1.345, C22 1.502
C2: H3 1.080, C6 1.387, C13 1.390
C6: C2 1.387, C8 1.390, Cl18 1.730
C8: C6 1.390, H17 1.078, C19 1.388
C9: H4 1.088, H14 1.091, C20 1.511, C23 1.511
O11: H7 0.983, C22 1.324
C13: C2 1.390, H5 1.082, C23 1.392
O16: C22 1.206
Cl18: C6 1.730
C19: C8 1.388, H15 1.082, C23 1.395
C20: C9 1.511, C21 1.481, O24 1.222
C21: C1 1.345, H10 1.083, C20 1.481
C22: C1 1.502, O11 1.324, O16 1.206
C23: C9 1.511, C13 1.392, C19 1.395
O24: C20 1.222

Double bonds: C1=C21, O16=C22, C20=O24
Aromatic bonds: C2:C6, C2:C13, C6:C8, C8:C19, C13:C23, C19:C23

C1=C21 Z: C22 and C20 on the same side

SMILES: O=C(O)/C=C\C(=O)Cc1ccc(Cl)cc1

Atoms in the order of the SMILES: O16, C22, O11, C1, C21, C20, O24, C9, C23, C19, C8, C6, Cl18, C2, C13

---

Positions:
H1 2.382 -1.994 0.959
H2 -2.466 1.665 1.058
H3 -2.305 -1.366 -2.033
C4 -2.124 -0.348 -1.717
O5 0.468 0.669 0.222
H6 -1.509 1.939 -0.420
O7 -3.303 0.447 -1.524
C8 1.474 -1.502 0.621
C9 -2.537 0.078 -0.384
H10 3.729 0.062 0.224
C11 2.804 0.540 -0.095
H12 2.656 0.342 -1.154
Cl13 1.166 -2.055 -1.048
C14 1.646 0.003 0.709
H15 -3.017 -0.646 0.264
O16 -0.621 0.147 2.123
C17 -0.615 0.632 1.020
H18 0.635 -1.828 1.225
H19 1.759 0.239 1.768
H20 2.897 1.612 0.054
C21 -1.816 1.203 0.319
H22 -1.299 0.164 -2.194

Bonds of each atom but hydrogen, with their lengths:
C4: H3 1.081, O7 1.435, C9 1.459, H22 1.082
O5: C14 1.438, C17 1.346
O7: C4 1.435, C9 1.422
C8: H1 1.087, Cl13 1.785, C14 1.517, H18 1.084
C9: C4 1.459, O7 1.422, H15 1.084, C21 1.510
C11: H10 1.089, H12 1.087, C14 1.509, H20 1.086
Cl13: C8 1.785
C14: O5 1.438, C8 1.517, C11 1.509, H19 1.091
O16: C17 1.205
C17: O5 1.346, O16 1.205, C21 1.503
C21: H2 1.087, H6 1.087, C9 1.510, C17 1.503

Double bond: O16=C17

C14 [C@H]: H19, C8, O5 anticlockwise seen from C11

SMILES: C[C@H](CCl)OC(=O)C[C@@H]1CO1

Atoms in the order of the SMILES: C11, C14, C8, Cl13, O5, C17, O16, C21, C9, C4, O7

---

Positions:
F1 2.016 3.414 -0.768
H2 0.477 -0.549 -2.193
C3 -2.227 -1.189 0.297
C4 1.242 1.367 -1.614
C5 0.566 0.171 -1.390
H6 -0.571 -2.074 -0.765
H7 -2.727 -2.142 0.455
H8 1.550 -1.705 1.385
O9 -0.299 -2.058 1.267
C10 1.358 2.261 -0.568
C11 0.149 0.811 0.886
H12 1.680 1.602 -2.573
C13 0.827 2.005 0.686
O14 1.069 -2.468 1.041
H15 -2.396 -0.552 1.165
H16 -2.655 -0.700 -0.576
C17 0.009 -0.116 -0.149
H18 0.947 2.732 1.476
H19 -0.273 0.592 1.858
C20 -0.742 -1.404 0.080

Bonds of each atom but hydrogen, with their lengths:
F1: C10 1.343
C3: H7 1.088, H15 1.090, H16 1.088, C20 1.516
C4: C5 1.392, C10 1.381, H12 1.080
C5: H2 1.082, C4 1.392, C17 1.390
O9: O14 1.446, C20 1.426
C10: F1 1.343, C4 1.381, C13 1.386
C11: C13 1.388, C17 1.396, H19 1.082
C13: C10 1.386, C11 1.388, H18 1.080
O14: H8 0.965, O9 1.446
C17: C5 1.390, C11 1.396, C20 1.508
C20: C3 1.516, H6 1.092, O9 1.426, C17 1.508

Aromatic bonds: C4:C5, C4:C10, C5:C17, C10:C13, C11:C13, C11:C17

C20 [C@H]: H6, O9, C17 anticlockwise seen from C3

SMILES: C[C@H](OO)c1ccc(F)cc1

Atoms in the order of the SMILES: C3, C20, O9, O14, C17, C5, C4, C10, F1, C13, C11

---

Positions:
C1 1.021 -2.323 1.137
H2 -0.901 -2.154 0.292
H3 4.028 -2.196 2.963
C4 -1.409 0.184 -1.692
C5 -2.623 3.514 -0.309
H6 0.172 -0.502 1.907
Si7 1.057 -1.236 -1.797
H8 2.344 -0.225 3.384
C9 -0.005 -2.761 0.143
C10 -0.048 0.194 -1.364
H11 2.403 -0.931 -1.266
H12 -3.289 1.216 -1.614
C13 3.064 -2.059 2.503
C14 0.447 1.309 -0.678
C15 -1.737 2.357 -0.672
H16 -2.582 3.717 0.760
H17 -0.272 -3.808 0.286
H18 -1.831 -0.663 -2.219
C19 2.170 -1.045 2.706
C20 -2.239 1.247 -1.350
H21 -3.659 3.316 -0.579
C22 -0.382 2.372 -0.340
H23 -2.308 4.421 -0.827
H24 0.027 3.224 0.190
O25 0.446 -2.644 -1.200
H26 1.492 1.341 -0.395
C27 0.998 -1.198 1.915
H28 1.125 -1.470 -3.249
S29 2.485 -3.197 1.364

Bonds of each atom but hydrogen, with their lengths:
C1: C9 1.494, C27 1.368, S29 1.720
C4: C10 1.400, H18 1.083, C20 1.391
C5: C15 1.502, H16 1.089, H21 1.089, H23 1.091
Si7: C10 1.858, H11 1.479, O25 1.647, H28 1.472
C9: C1 1.494, H2 1.092, H17 1.090, O25 1.422
C10: C4 1.400, Si7 1.858, C14 1.400
C13: H3 1.077, C19 1.367, S29 1.711
C14: C10 1.400, C22 1.390, H26 1.083
C15: C5 1.502, C20 1.394, C22 1.395
C19: H8 1.078, C13 1.367, C27 1.422
C20: C4 1.391, H12 1.083, C15 1.394
C22: C14 1.390, C15 1.395, H24 1.084
O25: Si7 1.647, C9 1.422
C27: C1 1.368, H6 1.080, C19 1.422
S29: C1 1.720, C13 1.711

Aromatic bonds: C1:C27, C1:S29, C4:C10, C4:C20, C10:C14, C13:C19, C13:S29, C14:C22, C15:C20, C15:C22, C19:C27

SMILES: Cc1ccc([SiH2]OCc2cccs2)cc1

Atoms in the order of the SMILES: C5, C15, C22, C14, C10, Si7, O25, C9, C1, C27, C19, C13, S29, C4, C20

---

Positions:
H1 -1.809 -0.212 -3.231
H2 -2.787 -1.428 0.437
C3 -0.610 -0.019 -1.812
H4 3.052 0.636 1.087
O5 -1.869 -0.133 -2.270
H6 -1.177 0.947 -0.019
C7 1.042 0.980 1.240
N8 2.371 1.278 1.454
N9 0.803 0.258 0.097
O10 0.357 -0.029 -2.531
H11 -0.811 -2.642 -0.236
C12 -0.574 0.087 -0.322
H13 2.554 1.600 2.388
H14 -0.846 -1.501 1.891
Si15 -1.316 -1.466 0.500
O16 0.151 1.336 1.988
H17 1.470 0.306 -0.659

Bonds of each atom but hydrogen, with their lengths:
C3: O5 1.345, O10 1.205, C12 1.494
O5: H1 0.966, C3 1.345
C7: N8 1.379, N9 1.373, O16 1.217
N8: H4 1.005, C7 1.379, H13 1.005
N9: C7 1.373, C12 1.449, H17 1.009
O10: C3 1.205
C12: C3 1.494, H6 1.093, N9 1.449, Si15 1.907
Si15: H2 1.473, H11 1.476, C12 1.907, H14 1.469
O16: C7 1.217

Double bonds: C3=O10, C7=O16

C12 [C@H]: H6, Si15, C3 anticlockwise seen from N9

SMILES: NC(=O)N[C@H]([SiH3])C(=O)O

Atoms in the order of the SMILES: N8, C7, O16, N9, C12, Si15, C3, O10, O5

---

Positions:
H1 0.423 0.345 -0.617
O2 -3.745 -2.066 -3.193
C3 -0.918 -1.336 -0.189
C4 0.174 -0.429 0.098
C5 -2.320 -0.262 -3.483
H6 0.632 -1.278 1.959
C7 2.018 0.388 1.577
H8 2.737 2.974 2.594
C9 -1.603 -0.390 -2.355
O10 -3.979 -0.787 -4.932
H11 -1.101 -2.091 0.567
H12 -0.826 0.357 -2.265
H13 -2.140 0.507 -4.215
H14 2.168 1.152 0.811
N15 -3.424 -1.107 -3.884
H16 -2.497 -2.087 -1.348
H17 3.875 1.744 3.118
H18 2.959 -0.173 1.633
C19 0.888 -0.518 1.230
C20 1.848 1.065 2.928
C21 2.864 2.124 3.266
O22 0.955 0.761 3.685
C23 -1.722 -1.343 -1.277
H24 2.732 2.449 4.293

Bonds of each atom but hydrogen, with their lengths:
O2: N15 1.225
C3: C4 1.448, H11 1.084, C23 1.353
C4: H1 1.083, C3 1.448, C19 1.341
C5: C9 1.343, H13 1.077, N15 1.447
C7: H14 1.092, H18 1.097, C19 1.489, C20 1.521
C9: C5 1.343, H12 1.082, C23 1.444
O10: N15 1.228
N15: O2 1.225, C5 1.447, O10 1.228
C19: C4 1.341, H6 1.084, C7 1.489
C20: C7 1.521, C21 1.506, O22 1.210
C21: H8 1.091, H17 1.090, C20 1.506, H24 1.085
O22: C20 1.210
C23: C3 1.353, C9 1.444, H16 1.077

Double bonds: C3=C23, C4=C19, C5=C9, O10=N15, C20=O22

C19=C4 E: C7 and C3 on opposite sides
C3=C23 Z: C4 and C9 on the same side
C9=C5 Z: C23 and N15 on the same side

SMILES: CC(=O)C/C=C/C=C\C=C/[N+](=O)[O-]

Atoms in the order of the SMILES: C21, C20, O22, C7, C19, C4, C3, C23, C9, C5, N15, O10, O2

---

Positions:
N1 1.083 0.330 -2.594
C2 1.943 1.076 -1.866
C3 -1.032 -0.292 2.597
H4 2.768 1.592 -2.322
O5 -0.122 0.213 1.721
H6 -2.767 -1.582 2.400
N7 0.116 -0.237 -1.856
C8 0.377 0.166 -0.613
H9 -2.053 -1.529 -0.257
H10 1.094 0.168 -3.583
C11 -1.573 -1.037 0.569
C12 -1.940 -1.062 1.951
C13 1.518 0.998 -0.562
H14 -0.896 -0.015 3.625
H15 1.953 1.463 0.302
C16 -0.467 -0.251 0.487

Bonds of each atom but hydrogen, with their lengths:
N1: C2 1.351, N7 1.342, H10 1.002
C2: N1 1.351, H4 1.075, C13 1.374
C3: O5 1.360, C12 1.355, H14 1.073
O5: C3 1.360, C16 1.363
N7: N1 1.342, C8 1.333
C8: N7 1.333, C13 1.413, C16 1.448
C11: H9 1.075, C12 1.430, C16 1.359
C12: C3 1.355, H6 1.075, C11 1.430
C13: C2 1.374, C8 1.413, H15 1.073
C16: O5 1.363, C8 1.448, C11 1.359

Aromatic bonds: N1:C2, N1:N7, C2:C13, C3:O5, C3:C12, O5:C16, N7:C8, C8:C13, C11:C12, C11:C16

SMILES: c1coc(-c2cc[nH]n2)c1

Atoms in the order of the SMILES: C12, C3, O5, C16, C8, C13, C2, N1, N7, C11

---

Positions:
H1 -1.331 3.193 2.428
H2 -1.978 4.152 0.345
H3 -2.785 1.966 0.951
H4 -0.451 -0.933 -2.431
C5 0.124 -2.193 -0.039
H6 0.766 2.584 0.123
H7 0.200 -3.235 -0.358
C8 0.420 -2.106 1.390
H9 1.267 -0.747 -3.009
C10 -0.261 0.834 -0.335
H11 -1.202 0.294 -0.284
C12 0.857 0.147 -1.002
Si13 -1.627 2.881 1.013
H14 2.092 -1.657 -0.826
H15 0.913 -1.939 3.597
C16 0.685 -2.017 2.563
H17 1.767 0.729 -1.060
H18 -0.911 -1.895 -0.209
C19 -0.188 2.066 0.190
C20 1.057 -1.347 -0.874
C21 0.587 -0.778 -2.172

Bonds of each atom but hydrogen, with their lengths:
C5: H7 1.092, C8 1.462, H18 1.090, C20 1.511
C8: C5 1.462, C16 1.206
C10: H11 1.086, C12 1.472, C19 1.341
C12: C10 1.472, H17 1.082, C20 1.513, C21 1.516
Si13: H1 1.479, H2 1.478, H3 1.477, C19 1.847
C16: C8 1.206, H15 1.062
C19: H6 1.088, C10 1.341, Si13 1.847
C20: C5 1.511, C12 1.513, H14 1.081, C21 1.493
C21: H4 1.081, H9 1.079, C12 1.516, C20 1.493

Double bond: C10=C19
Triple bond: C8#C16

C10=C19 E: C12 and Si13 on opposite sides

SMILES: C#CC[C@H]1C[C@H]1/C=C/[SiH3]

Atoms in the order of the SMILES: C16, C8, C5, C20, C21, C12, C10, C19, Si13